Calculated proton affinities (gas phase, 298.15 K, from a machine-learned potential, ±0.6 kcal/mol)

CC(=O)OCNS(=O)(=O)c1cccc(CO)c1:

| ion formed | atom | proton affinity (kcal/mol) |
| --- | --- | --- |
| CC(=[OH+])OCNS(=O)(=O)c1cccc(CO)c1 | O | 210.0 |
| CC(=O)OCNS(=O)(=[OH+])c1cccc(CO)c1 | O | 196.1 |
| CC(=O)[OH+]CNS(=O)(=O)c1cccc(CO)c1 | O | 190.7 |

C=CC=NNC(C)=O:

| ion formed | atom | proton affinity (kcal/mol) |
| --- | --- | --- |
| C=CC=NNC(C)=[OH+] | O | 216.2 |
| C=CC=[NH+]NC(C)=O | N | 212.7 |